Isomers, calculated (isolated molecules, 298.15 K, ±1 kJ/mol)

**C17H24NO4P**

isomer	enthalpy above the lowest of these (kJ/mol)
CP(C)c1ccc([C@H](O)[C@]2([N+](=O)[O-])CC[C@@H]3CC[C@@H]3C2)cc1O	0
CP(C)c1ccc([C@H](O)[C@@]2([N+](=O)[O-])CC[C@H]3CC[C@H]3C2)cc1O	2
CP(C)c1ccc([C@H](O)[C@]2([N+](=O)[O-])CC[C@H]3CC[C@@H]3C2)cc1O	23
CP(C)c1ccc([C@H](O)[C@]2([N+](=O)[O-])CC[C@@H]3CC[C@H]3C2)cc1O	36

**C6H11NO3S**

isomer	enthalpy above the lowest of these (kJ/mol)
C/N=C(\C[C@H]1CO1)S(C)(=O)=O	0
C/N=C(/C[C@H]1CO1)S(C)(=O)=O	14

**C10H8F4O**

isomer	enthalpy above the lowest of these (kJ/mol)
FCO/C=C\c1ccc(C(F)(F)F)cc1	0
FCO/C=C/c1ccc(C(F)(F)F)cc1	2